Effects of one substituent, calculated (isolated molecules, 298.15 K, ±0.5 kcal/mol)

Bond dissociation enthalpy

| substituent | molecule | product | bond dissociation enthalpy (kcal/mol) |
| --- | --- | --- | --- |
| ethyl | CCc1cnc(C=O)cn1 | CCc1cnc(C=O)[c]n1 + [H] | 108.7 |
| cyclopropyl | O=Cc1cnc(C2CC2)cn1 | O=Cc1[c]nc(C2CC2)cn1 + [H] | 108.8 |
| ethynyl | C#Cc1cnc(C=O)cn1 | C#Cc1cnc(C=O)[c]n1 + [H] | 109.2 |
| trifluoromethyl | O=Cc1cnc(C(F)(F)F)cn1 | O=Cc1[c]nc(C(F)(F)F)cn1 + [H] | 109.4 |
| methylthio | CSc1cnc(C=O)cn1 | CSc1cnc(C=O)[c]n1 + [H] | 109.4 |
| acetyl | CC(=O)c1cnc(C=O)cn1 | CC(=O)c1cnc(C=O)[c]n1 + [H] | 109.5 |
| acetoxy | CC(=O)Oc1cnc(C=O)cn1 | CC(=O)Oc1cnc(C=O)[c]n1 + [H] | 110.0 |
| methylsulfonyl | CS(=O)(=O)c1cnc(C=O)cn1 | CS(=O)(=O)c1cnc(C=O)[c]n1 + [H] | 110.4 |

| substituent | molecule | product | bond dissociation enthalpy (kcal/mol) |
| --- | --- | --- | --- |
| acetyl | C=Cc1cccc(C(C)=O)c1 | C=Cc1[c]c(C(C)=O)ccc1 + [H] | 111.3 |
| methoxy | C=Cc1cccc(OC)c1 | C=Cc1[c]c(OC)ccc1 + [H] | 112.2 |
| cyclopropyl | C=Cc1cccc(C2CC2)c1 | C=Cc1[c]c(C2CC2)ccc1 + [H] | 112.3 |
| acetoxy | C=Cc1cccc(OC(C)=O)c1 | C=Cc1[c]c(OC(C)=O)ccc1 + [H] | 112.8 |
| ethynyl | C#Cc1cccc(C=C)c1 | C#Cc1[c]c(C=C)ccc1 + [H] | 113.4 |
| chloro | C=Cc1cccc(Cl)c1 | C=Cc1[c]c(Cl)ccc1 + [H] | 113.9 |
| cyano | C=Cc1cccc(C#N)c1 | C=Cc1[c]c(C#N)ccc1 + [H] | 114.0 |
| nitro | C=Cc1cccc([N+](=O)[O-])c1 | C=Cc1[c]c([N+](=O)[O-])ccc1 + [H] | 115.0 |

Deprotonation enthalpy

| substituent | molecule | product | deprotonation enthalpy (kcal/mol) |
| --- | --- | --- | --- |
| trifluoromethyl | COC(NC(=O)c1ccccc1)C(F)(F)F | COC([N-]C(=O)c1ccccc1)C(F)(F)F | 338.8 |
| acetyl | COC(NC(=O)c1ccccc1)C(C)=O | COC([N-]C(=O)c1ccccc1)C(C)=O | 343.5 |
| phenyl | COC(NC(=O)c1ccccc1)c1ccccc1 | COC([N-]C(=O)c1ccccc1)c1ccccc1 | 345.3 |
| methoxy | COC(NC(=O)c1ccccc1)OC | COC([N-]C(=O)c1ccccc1)OC | 346.4 |
| isopropyl | COC(NC(=O)c1ccccc1)C(C)C | COC([N-]C(=O)c1ccccc1)C(C)C | 348.0 |
| ethyl | CCC(NC(=O)c1ccccc1)OC | CCC([N-]C(=O)c1ccccc1)OC | 348.5 |
| methyl | COC(C)NC(=O)c1ccccc1 | COC(C)[N-]C(=O)c1ccccc1 | 348.6 |
| cyclopropyl | COC(NC(=O)c1ccccc1)C1CC1 | COC([N-]C(=O)c1ccccc1)C1CC1 | 349.3 |